Calculated positions (bohr), a relaxed molecule. Atoms in the order of the SMILES, hydrogens last

14
C4H7ClO2
Cl -1.176 0.099 5.261
C -1.531 1.150 2.074
C -0.489 -0.772 0.229
C -0.926 0.116 -2.508
O 1.467 -0.049 -3.716
O 3.188 0.690 -1.702
C 2.395 -0.939 0.278
H -0.525 2.935 1.911
H -3.538 1.473 1.782
H -1.346 -2.607 0.585
H -2.195 -1.097 -3.574
H -1.607 2.066 -2.554
H 3.224 -0.205 2.011
H 3.056 -2.857 -0.079

Bonds of each atom but hydrogen, with their lengths:
Cl1: C2 3.375
C2: Cl1 3.375, C3 2.861, H8 2.055, H9 2.054
C3: C2 2.861, C4 2.910, C7 2.889, H10 2.056
C4: C3 2.910, O5 2.686, H11 2.054, H12 2.066
O5: C4 2.686, O6 2.750
O6: O5 2.750, C7 2.684
C7: C3 2.889, O6 2.684, H13 2.057, H14 2.060

SMILES: ClCC1COOC1